Bond lengths and angles (computed, isolated molecules, atoms numbered as in the SMILES, hydrogens last):

CO[C@H]1CCC(=O)[C@@H](SC)C1:

bond	length (Å)
C1-O2	1.411
O2-C3	1.413
C3-C4	1.516
C4-C5	1.529
C5-C6	1.513
C6=O7	1.208
C6-C8	1.526
C8-S9	1.798
S9-C10	1.800
C8-C11	1.534
C11-C3	1.526
C1-H12	1.094
C1-H13	1.086
C1-H14	1.092
C3-H15	1.101
C4-H16	1.092
C4-H17	1.089
C5-H18	1.094
C5-H19	1.087
C8-H20	1.097
C10-H21	1.087
C10-H22	1.085
C10-H23	1.089
C11-H24	1.089
C11-H25	1.093

angle	value (degrees)
C1-O2-C3	113.7
O2-C3-C4	107.0
O2-C3-C11	111.9
C4-C3-C11	110.6
C3-C4-C5	111.1
C4-C5-C6	111.0
C5-C6-O7	122.6
C5-C6-C8	113.8
O7-C6-C8	123.7
C6-C8-S9	114.8
C6-C8-C11	109.4
S9-C8-C11	108.9
C8-S9-C10	100.2
C8-C11-C3	111.4

CO[C@H]1CCC(=O)[C@@H]([N+](=O)[O-])C1:

bond	length (Å)
C1-O2	1.411
O2-C3	1.415
C3-C4	1.527
C4-C5	1.532
C5-C6	1.504
C6=O7	1.208
C6-C8	1.529
C8-N9	1.510
N9=O10	1.216
N9-O11	1.221
C8-C12	1.525
C12-C3	1.520
C1-H13	1.094
C1-H14	1.086
C1-H15	1.092
C3-H16	1.097
C4-H17	1.092
C4-H18	1.089
C5-H19	1.087
C5-H20	1.091
C8-H21	1.088
C12-H22	1.088
C12-H23	1.091

angle	value (degrees)
C1-O2-C3	114.1
O2-C3-C4	112.3
O2-C3-C12	105.8
C4-C3-C12	110.9
C3-C4-C5	111.0
C4-C5-C6	110.0
C5-C6-O7	124.0
C5-C6-C8	116.1
O7-C6-C8	119.7
C6-C8-N9	109.9
C6-C8-C12	112.1
N9-C8-C12	110.9
C8-N9-O10	116.7
C8-N9-O11	117.6

CO[C@H]1CCC(=O)[C@H](c2ccccc2)C1:

bond	length (Å)
C1-O2	1.410
O2-C3	1.420
C3-C4	1.518
C4-C5	1.532
C5-C6	1.511
C6=O7	1.210
C6-C8	1.526
C8-C9	1.502
C9:C10	1.393
C10:C11	1.392
C11:C12	1.389
C12:C13	1.392
C13:C14	1.389
C8-C15	1.541
C15-C3	1.525
C14:C9	1.396
C1-H16	1.093
C1-H17	1.094
C1-H18	1.086
C3-H19	1.097
C4-H20	1.092
C4-H21	1.089
C5-H22	1.087
C5-H23	1.092
C8-H24	1.095
C10-H25	1.083
C11-H26	1.081
C12-H27	1.081
C13-H28	1.081
C14-H29	1.081
C15-H30	1.090
C15-H31	1.093

angle	value (degrees)
C1-O2-C3	113.7
O2-C3-C4	106.5
O2-C3-C15	112.2
C4-C3-C15	110.4
C3-C4-C5	111.3
C4-C5-C6	110.9
C5-C6-O7	122.5
C5-C6-C8	114.0
O7-C6-C8	123.5
C6-C8-C9	114.6
C6-C8-C15	108.4
C9-C8-C15	112.1
C8-C9-C10	120.0
C8-C9-C14	121.2

CO[C@H]1CCC(=O)[C@@H](c2ccccc2)C1:

bond	length (Å)
C1-O2	1.410
O2-C3	1.414
C3-C4	1.516
C4-C5	1.529
C5-C6	1.512
C6=O7	1.209
C6-C8	1.527
C8-C9	1.502
C9:C10	1.392
C10:C11	1.392
C11:C12	1.389
C12:C13	1.392
C13:C14	1.388
C8-C15	1.541
C15-C3	1.525
C14:C9	1.396
C1-H16	1.095
C1-H17	1.086
C1-H18	1.092
C3-H19	1.101
C4-H20	1.089
C4-H21	1.092
C5-H22	1.087
C5-H23	1.094
C8-H24	1.096
C10-H25	1.083
C11-H26	1.081
C12-H27	1.081
C13-H28	1.081
C14-H29	1.081
C15-H30	1.090
C15-H31	1.093

angle	value (degrees)
C1-O2-C3	113.8
O2-C3-C4	106.7
O2-C3-C15	112.3
C4-C3-C15	110.7
C3-C4-C5	111.3
C4-C5-C6	110.6
C5-C6-O7	122.5
C5-C6-C8	114.0
O7-C6-C8	123.5
C6-C8-C9	114.2
C6-C8-C15	108.7
C9-C8-C15	112.2
C8-C9-C10	120.2
C8-C9-C14	121.0